# Enthalpies of homolysis (computed, gas phase, 298.15 K, ±0.02 eV)

## CO[SiH2]C=O

bond	radicals formed	enthalpy of homolysis (eV)
C-O	methyl radical, [CH3] + [O][SiH2]C=O	3.844
O-Si	methoxy radical, C[O] + O=C[SiH2]	4.808
C-Si	CO[SiH2] + formyl radical, [CH]=O	3.127
C-H	[CH2]O[SiH2]C=O + hydrogen atom, [H]	4.236
Si-H	CO[SiH]C=O + hydrogen atom, [H]	3.878
C-H	CO[SiH2][C]=O + hydrogen atom, [H]	3.402

## CSCCC(C)CO

bond	radicals formed	enthalpy of homolysis (eV)
C-S	methyl radical, [CH3] + CC(CO)CC[S]	3.199
C-S	C[S] + [CH2]CC(C)CO	3.216
C-C	[CH2]SC + [CH2]C(C)CO	3.576
C-C	[CH2]CSC + C[CH]CO	3.828
C-C	CSCC[CH]CO + methyl radical, [CH3]	3.849
C-C	C[CH]CCSC + [CH2]O	3.741
C-O	[CH2]C(C)CCSC + hydroxyl radical, [OH]	4.144
C-H	[CH2]SCCC(C)CO + hydrogen atom, [H]	4.105
C-H	CS[CH]CC(C)CO + hydrogen atom, [H]	4.034
C-H	CSC[CH]C(C)CO + hydrogen atom, [H]	4.180
C-H	CSCC[C](C)CO + hydrogen atom, [H]	4.230
C-H	[CH2]C(CO)CCSC + hydrogen atom, [H]	4.429
C-H	CSCCC(C)[CH]O + hydrogen atom, [H]	4.185
O-H	CSCCC(C)C[O] + hydrogen atom, [H]	4.580

## O=C(Cl)c1nnns1

bond	radicals formed	enthalpy of homolysis (eV)
C-Cl	O=[C]c1nnns1 + chlorine atom, [Cl]	3.593
C-C	O=[C]Cl + [c]1nnns1	4.117

## CC(=O)Nc1cccc(CN)c1C=O

bond	radicals formed	enthalpy of homolysis (eV)
C-C	methyl radical, [CH3] + NCc1cccc(N[C]=O)c1C=O	3.852
C-N	acetyl radical, C[C]=O + [NH]c1cccc(CN)c1C=O	3.791
C-N	CC([NH])=O + NCc1ccc[c]c1C=O	4.894
C-C	CC(=O)Nc1ccc[c]c1C=O + [CH2]N	4.074
C-N	[CH2]c1cccc(NC(C)=O)c1C=O + amino radical, [NH2]	3.218
C-C	CC(=O)Nc1[c]c(CN)ccc1 + formyl radical, [CH]=O	4.402
C-H	[CH2]C(=O)Nc1cccc(CN)c1C=O + hydrogen atom, [H]	4.233
N-H	CC(=O)[N]c1cccc(CN)c1C=O + hydrogen atom, [H]	4.394
C-H	CC(=O)Nc1[c]ccc(CN)c1C=O + hydrogen atom, [H]	4.891
C-H	CC(=O)Nc1c[c]cc(CN)c1C=O + hydrogen atom, [H]	4.872
C-H	CC(=O)Nc1cc[c]c(CN)c1C=O + hydrogen atom, [H]	4.919
C-H	CC(=O)Nc1cccc([CH]N)c1C=O + hydrogen atom, [H]	3.507
N-H	CC(=O)Nc1cccc(C[NH])c1C=O + hydrogen atom, [H]	4.370
C-H	CC(=O)Nc1cccc(CN)c1[C]=O + hydrogen atom, [H]	3.935

## CC(=O)NCN=CCC(N)=O

bond	radicals formed	enthalpy of homolysis (eV)
C-C	methyl radical, [CH3] + NC(=O)CC=NCN[C]=O	3.922
C-N	acetyl radical, C[C]=O + [NH]CN=CCC(N)=O	4.325
C-N	CC([NH])=O + [CH2]N=CCC(N)=O	3.806
C-N	[CH2]NC(C)=O + [N]=CCC(N)=O	3.233
C-C	[CH]=NCNC(C)=O + [CH2]C(N)=O	4.011
C-C	[CH2]C=NCNC(C)=O + N[C]=O	3.460
C-N	CC(=O)NCN=CC[C]=O + amino radical, [NH2]	4.502
C-H	[CH2]C(=O)NCN=CCC(N)=O + hydrogen atom, [H]	4.357
N-H	CC(=O)[N]CN=CCC(N)=O + hydrogen atom, [H]	4.735
C-H	CC(=O)N[CH]N=CCC(N)=O + hydrogen atom, [H]	3.579
C-H	CC(=O)NCN=[C]CC(N)=O + hydrogen atom, [H]	4.265
C-H	CC(=O)NCN=C[CH]C(N)=O + hydrogen atom, [H]	3.840
N-H	CC(=O)NCN=CCC([NH])=O + hydrogen atom, [H]	5.013

## CS(=O)CPc1ccc(Cl)cc1

bond	radicals formed	enthalpy of homolysis (eV)
C-S	methyl radical, [CH3] + O=[S]CPc1ccc(Cl)cc1	2.355
C-S	C[S]=O + [CH2]Pc1ccc(Cl)cc1	2.226
C-P	[CH2]S(C)=O + [PH]c1ccc(Cl)cc1	3.010
C-P	CS(=O)C[PH] + Clc1cc[c]cc1	3.757
C-Cl	CS(=O)CPc1cc[c]cc1 + chlorine atom, [Cl]	4.204
C-H	[CH2]S(=O)CPc1ccc(Cl)cc1 + hydrogen atom, [H]	4.350
C-H	CS(=O)[CH]Pc1ccc(Cl)cc1 + hydrogen atom, [H]	4.150
P-H	CS(=O)C[P]c1ccc(Cl)cc1 + hydrogen atom, [H]	3.395
C-H	CS(=O)CPc1[c]cc(Cl)cc1 + hydrogen atom, [H]	4.894
C-H	CS(=O)CPc1c[c]c(Cl)cc1 + hydrogen atom, [H]	4.955